# Calculated conformers (isolated molecules, atoms numbered as in the SMILES, hydrogens last, machine-learned potential, ±0.4 kJ/mol)

## N#CN1C[C@@H]1CF

conformer	shape	energy above the lowest (kJ/mol)
1	C4-C5-C6-F7 -155°	0.00
2	C4-C5-C6-F7 -156°	2.74

## N#CN1C[C@@H]1Cc1ccccc1

conformer	shape	energy above the lowest (kJ/mol)
1	C4-C5-C6-C7 -152°; C5-C6-C7-C8 75°	0.00
2	C4-C5-C6-C7 90°; C5-C6-C7-C8 -91°	1.09
3	C4-C5-C6-C7 90°; C5-C6-C7-C8 81°	2.74

## N#CN1C[C@@H]1[SiH3]

conformer	shape	energy above the lowest (kJ/mol)
1	differs in other angles	0.00
2	differs in other angles	1.39

## N#Cc1ccc([C@@H]2CN2C(N)=O)cc1

conformer	shape	energy above the lowest (kJ/mol)
1	C5-C6-C7-C8 50°; C8-N9-C10-N11 159°; N9-C10-N11-H20 18°	0.00
2	C5-C6-C7-C8 49°; C8-N9-C10-N11 -100°; N9-C10-N11-H20 -17°	2.41
3	C5-C6-C7-C8 -165°; C8-N9-C10-N11 -154°; N9-C10-N11-H20 -169°	6.55
4	C5-C6-C7-C8 151°; C8-N9-C10-N11 52°; N9-C10-N11-H20 162°	19.81